Computed conformers of O=C(O)[C@@H](NC(F)F)[N+](=O)[O-] (isolated molecules, atoms numbered as in the SMILES, hydrogens last, ±0.1 kcal/mol):

conformer: shape | energy above the lowest (kcal/mol)
1: O1-C2-O3-H12 -4°; O1-C2-C4-N5 0°; C2-C4-N5-C6 -135°; C4-N5-C6-F7 -177°; C2-C4-N9-O10 153° | 0.00
2: O1-C2-O3-H12 1°; O1-C2-C4-N5 -73°; C2-C4-N5-C6 -158°; C4-N5-C6-F7 179°; C2-C4-N9-O10 75° | 0.35
3: O1-C2-O3-H12 175°; O1-C2-C4-N5 -152°; C2-C4-N5-C6 -154°; C4-N5-C6-F7 68°; C2-C4-N9-O10 -88°; hydrogen bond O3-H···N5 2.08 Å | 0.84
4: O1-C2-O3-H12 -4°; O1-C2-C4-N5 -31°; C2-C4-N5-C6 57°; C4-N5-C6-F7 55°; C2-C4-N9-O10 -177° | 1.06
5: O1-C2-O3-H12 1°; O1-C2-C4-N5 174°; C2-C4-N5-C6 -101°; C4-N5-C6-F7 52°; C2-C4-N9-O10 119° | 1.88